## Reaction thermochemistry (computed, isolated molecules, 298.15 K, machine-learned potential, ±0.6 kcal/mol)

reaction	type	ΔH (kcal/mol)	ΔG (kcal/mol)	log10 K
CSCSCC(C)C + ClCl (chlorine) -> CSC(Cl)SCC(C)C + Cl (hydrogen chloride)	chlorination of a saturated carbon	-26.9	-26.3	19.3
CSCSCC(C)C + OO (hydrogen peroxide) -> CC(C)CSCS(C)=O + O (water)	oxidation of the sulfur atom with hydrogen peroxide	-51.5	-50.1	36.7
CSCSCC(F)(F)F + ClCl (chlorine) -> FC(F)(F)CSCSCCl + Cl (hydrogen chloride)	chlorination of a saturated carbon	-27.3	-26.3	19.3
CSCSCC(F)(F)F + OO (hydrogen peroxide) -> CS(=O)CSCC(F)(F)F + O (water)	oxidation of the sulfur atom with hydrogen peroxide	-51.6	-49.8	36.5
CSCSCC(N)=O + OO (hydrogen peroxide) -> CSCS(=O)CC(N)=O + O (water)	oxidation of the sulfur atom with hydrogen peroxide	-53.8	-52.0	38.1
CSCSCC(N)=O + O (water) -> CSCSCC(=O)O + N (ammonia)	hydrolysis of the C(=O)-N bond	1.7	1.9	-1.4